**Computed tautomers (gas phase, 298.15 K, ±0.4 kcal/mol)**

tautomer A	tautomer B	ΔH (A to B) (kcal/mol)	ΔG (A to B) (kcal/mol)	B at equilibrium (%)
CC(C)(N)C=[N+]([O-])O	CC(C)(N)C[N+](=O)[O-]	-11.9	-11.9	>99